# Conformers, calculated (isolated molecules, atoms numbered as in the SMILES, hydrogens last, from a machine-learned potential, ±0.4 kJ/mol)

## C1CC[C@H]2C[C@H]3CCO[C@H]3C[C@H]2CC1

conformer	shape	energy above the lowest (kJ/mol)
1	C3 on C4 equatorial; C7 on C6 equatorial; O9 on C10 axial; C13 on C12 axial	0.00
2	differs in other angles	3.92
3	differs in other angles	13.37
4	differs in other angles	14.10
5	C3 on C4 axial; C7 on C6 axial; O9 on C10 equatorial; C13 on C12 equatorial	22.40

## C1CC[C@H]2C[C@H]3CCO[C@H]3C[C@@H]2CC1

conformer	shape	energy above the lowest (kJ/mol)
1	C3 on C4 equatorial; C7 on C6 equatorial; O9 on C10 axial; C13 on C12 equatorial	0.00
2	differs in other angles	10.11
3	differs in other angles	12.87
4	differs in other angles	18.61
5	differs in other angles	23.10

## C1CC[C@H]2C[C@H]3CCSC[C@H]3CCC[C@@H]2OC1

conformer	shape	energy above the lowest (kJ/mol)
1	differs in other angles	0.00
2	differs in other angles	11.78
3	differs in other angles	20.66
4	differs in other angles	22.44
5	differs in other angles	22.68

## C1CC[C@H]2C[C@@H]3CCSC[C@H]3CCC[C@H]2OC1

conformer	shape	energy above the lowest (kJ/mol)
1	C5 on C6 equatorial; C12 on C11 equatorial	0.00
2	differs in other angles	21.70

## C1CC[C@H]2C[C@H]3CNC[C@H]3C[C@@H]2SC1

conformer	shape	energy above the lowest (kJ/mol)
1	C3 on C4 equatorial; C7 on C6 equatorial; C9 on C10 axial; S13 on C12 equatorial	0.00
2	differs in other angles	11.82
3	differs in other angles	15.30
4	differs in other angles	16.07

## C1CC[C@H]2C[C@H]3CNC[C@@H]3C[C@H]2SC1

conformer	shape	energy above the lowest (kJ/mol)
1	C3 on C4 equatorial; C7 on C6 equatorial; C9 on C10 equatorial; S13 on C12 axial	0.00
2	C3 on C4 equatorial; C7 on C6 equatorial; C9 on C10 equatorial; S13 on C12 axial	12.71
3	C3 on C4 equatorial; C7 on C6 equatorial; C9 on C10 equatorial; S13 on C12 axial	17.77